## Enthalpies of isomers (computed, gas phase, 298.15 K)

### C16H24N5PS (±0.3 kcal/mol)

{"isomer": "C[P@@](CN[C@H](CNc1cccnc1)c1ncc[nH]1)[C@H]1CCCS1", "relative_enthalpy_kcal_per_mol": 0.0}
{"isomer": "C[P@@](CN[C@@H](CNc1cccnc1)c1ncc[nH]1)[C@@H]1CCCS1", "relative_enthalpy_kcal_per_mol": 0.4}
{"isomer": "C[P@@](CN[C@@H](CNc1cccnc1)c1ncc[nH]1)[C@H]1CCCS1", "relative_enthalpy_kcal_per_mol": 0.8}
{"isomer": "C[P@@](CN[C@H](CNc1cccnc1)c1ncc[nH]1)[C@@H]1CCCS1", "relative_enthalpy_kcal_per_mol": 2.6}

### C8H9NSSi (±0.5 kcal/mol)

{"isomer": "N#Cc1ccc(C[SiH2]S)cc1", "relative_enthalpy_kcal_per_mol": 0.0}
{"isomer": "N#Cc1ccc([SiH2]CS)cc1", "relative_enthalpy_kcal_per_mol": 21.3}

### C9H13O2P (±0.2 kcal/mol)

{"isomer": "C#CC[C@@H](O)/C=C/C(=O)P(C)C", "relative_enthalpy_kcal_per_mol": 0.0}
{"isomer": "C#CC[C@@H](O)/C=C\\C(=O)P(C)C", "relative_enthalpy_kcal_per_mol": 0.8}